Calculated positions (Å), relaxed molecules. Atoms in the order of the SMILES, hydrogens last

## CC(C)(C)[C@@H](CS)C(=O)O

atom x y z
C1 0.139 1.763 0.445
C2 -0.168 0.303 0.777
C3 0.853 -0.199 1.798
C4 -1.559 0.203 1.401
C5 -0.124 -0.603 -0.490
C6 -1.015 -0.111 -1.626
S7 -1.109 -1.261 -3.028
C8 1.288 -0.732 -1.013
O9 1.837 0.068 -1.731
O10 1.898 -1.855 -0.592
H11 0.175 2.343 1.368
H12 -0.631 2.203 -0.189
H13 1.096 1.866 -0.063
H14 0.749 0.364 2.727
H15 0.704 -1.256 2.021
H16 1.876 -0.070 1.444
H17 -1.591 0.788 2.322
H18 -2.334 0.593 0.741
H19 -1.806 -0.830 1.649
H20 -0.446 -1.602 -0.192
H21 -0.679 0.854 -1.993
H22 -2.041 -0.008 -1.282
H23 0.102 -0.983 -3.525
H24 2.787 -1.838 -0.971

## N[C@@](O)(CCC(=O)O)Oc1ccccc1

atom x y z
N1 -0.612 -1.057 1.481
C2 -1.195 -0.827 0.206
O3 -1.324 -2.090 -0.378
C4 -2.544 -0.126 0.309
C5 -2.574 1.061 1.274
C6 -1.543 2.104 0.955
O7 -0.515 2.270 1.563
O8 -1.888 2.855 -0.105
O9 -0.424 0.032 -0.667
C10 0.928 -0.238 -0.758
C11 1.395 -1.270 -1.566
C12 2.765 -1.486 -1.677
C13 3.664 -0.675 -0.993
C14 3.187 0.358 -0.194
C15 1.819 0.579 -0.070
H16 0.161 -1.704 1.391
H17 -0.265 -0.191 1.876
H18 -1.704 -1.960 -1.251
H19 -3.258 -0.869 0.661
H20 -2.834 0.195 -0.692
H21 -2.392 0.717 2.289
H22 -3.559 1.522 1.229
H23 -1.148 3.452 -0.271
H24 0.694 -1.892 -2.100
H25 3.128 -2.287 -2.306
H26 4.727 -0.844 -1.085
H27 3.880 0.995 0.339
H28 1.431 1.378 0.545

## COCC(=O)OC[Si](C)(C)C

atom x y z
C1 3.925 2.535 0.703
O2 3.007 2.320 1.760
C3 1.738 1.972 1.309
C4 1.646 0.549 0.788
O5 2.550 -0.239 0.725
O6 0.385 0.293 0.403
C7 0.150 -1.042 -0.106
Si8 -1.677 -1.172 -0.561
C9 -2.060 0.109 -1.861
C10 -1.956 -2.896 -1.222
C11 -2.695 -0.875 0.972
H12 4.860 2.844 1.158
H13 3.567 3.330 0.041
H14 4.086 1.624 0.127
H15 1.383 2.644 0.519
H16 1.051 2.061 2.150
H17 0.805 -1.213 -0.964
H18 0.440 -1.768 0.657
H19 -1.464 -0.049 -2.760
H20 -3.113 0.073 -2.147
H21 -1.848 1.110 -1.487
H22 -3.000 -3.036 -1.505
H23 -1.711 -3.652 -0.476
H24 -1.345 -3.086 -2.106
H25 -2.491 0.115 1.383
H26 -3.761 -0.936 0.753
H27 -2.469 -1.612 1.743

## CS/N=C/C=C/Cc1ccccc1

atom x y z
C1 -0.137 -3.170 -4.301
S2 0.024 -3.835 -2.648
N3 0.003 -2.371 -1.806
C4 0.105 -2.427 -0.527
C5 0.094 -1.211 0.261
C6 0.199 -1.235 1.596
C7 0.199 -0.035 2.500
C8 0.062 1.279 1.786
C9 -1.198 1.814 1.520
C10 -1.329 3.012 0.828
C11 -0.198 3.691 0.388
C12 1.063 3.165 0.646
C13 1.189 1.966 1.340
H14 -0.144 -4.023 -4.977
H15 -1.070 -2.622 -4.397
H16 0.706 -2.527 -4.533
H17 0.203 -3.373 0.013
H18 -0.003 -0.279 -0.282
H19 0.295 -2.198 2.091
H20 1.122 -0.043 3.085
H21 -0.613 -0.149 3.225
H22 -2.081 1.288 1.859
H23 -2.313 3.416 0.632
H24 -0.298 4.624 -0.148
H25 1.947 3.687 0.310
H26 2.172 1.558 1.538

## O=C(CC(F)F)O/N=C\S

atom x y z
O1 -0.863 -1.908 -0.095
C2 -0.403 -0.808 -0.019
C3 -0.064 0.071 -1.191
C4 -0.177 -0.704 -2.479
F5 -0.101 0.167 -3.520
F6 0.873 -1.555 -2.593
O7 -0.187 -0.302 1.235
N8 0.305 1.023 1.236
C9 0.511 1.419 2.436
S10 0.282 0.595 3.946
H11 0.940 0.476 -1.098
H12 -0.749 0.919 -1.210
H13 -1.092 -1.281 -2.575
H14 0.887 2.430 2.515
H15 -0.161 -0.547 3.410

## O=C(O)C(=S)Cc1ccc(Cl)cc1

atom x y z
O1 2.028 2.047 -0.555
C2 2.531 1.046 -0.120
O3 3.534 1.066 0.751
C4 2.051 -0.333 -0.561
S5 2.825 -1.672 -0.073
C6 0.822 -0.330 -1.421
C7 -0.404 -0.218 -0.538
C8 -0.985 1.019 -0.269
C9 -2.100 1.113 0.555
C10 -2.626 -0.042 1.116
Cl11 -4.014 0.066 2.146
C12 -2.059 -1.286 0.867
C13 -0.946 -1.364 0.040
H14 3.786 0.144 0.931
H15 0.789 -1.257 -1.989
H16 0.867 0.519 -2.099
H17 -0.557 1.915 -0.697
H18 -2.555 2.069 0.764
H19 -2.486 -2.172 1.311
H20 -0.499 -2.329 -0.159